# Geometry and vibrations (computed, isolated molecules, Å, at the energy minimum)

## C[P@@](CF)C[C@@H]1OCCC[C@H]1OC[C@H]1CCCOC1, C14H26FO3P

45
C14H26FO3P
C -2.82 3.54 -2.50
P -2.84 2.89 -0.78
C -4.38 1.88 -0.98
F -4.65 1.18 0.19
C -1.64 1.50 -0.91
C -0.23 1.92 -0.55
O 0.14 2.96 -1.45
C 1.41 3.52 -1.14
C 2.51 2.47 -1.26
C 2.18 1.29 -0.36
C 0.77 0.78 -0.64
O 0.37 -0.20 0.31
C 0.83 -1.50 0.01
C 0.44 -2.43 1.13
C 0.79 -3.87 0.79
C 0.52 -4.78 1.98
C 1.21 -4.24 3.22
O 0.80 -2.91 3.50
C 1.12 -2.03 2.43
H -3.61 4.29 -2.62
H -1.86 4.01 -2.68
H -2.97 2.75 -3.24
H -4.28 1.15 -1.79
H -5.22 2.54 -1.19
H -1.96 0.73 -0.20
H -1.65 1.07 -1.91
H -0.21 2.31 0.48
H 1.38 3.92 -0.12
H 1.56 4.34 -1.83
H 2.57 2.15 -2.30
H 3.47 2.91 -0.98
H 2.91 0.49 -0.49
H 2.21 1.59 0.69
H 0.72 0.36 -1.65
H 0.40 -1.84 -0.94
H 1.92 -1.51 -0.10
H -0.64 -2.35 1.28
H 1.86 -3.93 0.53
H 0.24 -4.20 -0.09
H 0.87 -5.80 1.78
H -0.55 -4.83 2.17
H 0.97 -4.82 4.10
H 2.30 -4.26 3.07
H 2.21 -2.03 2.28
H 0.81 -1.04 2.75

Harmonic vibrations (cm^-1): 10, 25, 25, 53, 63, 77, 85, 109, 121, 164, 172, 180, 193, 194, 227, 239, 251, 293, 315, 339, 354, 364, 407, 425, 436, 448, 457, 472, 516, 555, 590, 634, 697, 718, 756, 788, 828, 858, 871, 875, 887, 890, 902, 915, 919, 927, 938, 964, 987, 1000, 1017, 1047, 1049, 1055, 1064, 1103, 1121, 1132, 1142, 1146, 1162, 1164, 1172, 1189, 1205, 1209, 1219, 1240, 1248, 1251, 1262, 1268, 1309, 1313, 1314, 1318, 1328, 1336, 1339, 1340, 1352, 1374, 1381, 1382, 1388, 1394, 1407, 1410, 1414, 1425, 1440, 1454, 1470, 1481, 1484, 1485, 1486, 1494, 1497, 1501, 1511, 1512, 1522, 2949, 2970, 2971, 2975, 2986, 2992, 3006, 3009, 3019, 3025, 3028, 3035, 3040, 3042, 3046, 3072, 3086, 3091, 3092, 3094, 3101, 3108, 3110, 3112, 3129, 3150
Zero-point energy: 1035.2 kJ/mol
Entropy at 298.15 K (vibrations below 60 cm^-1 counted as 60): 623.8 J/(mol K)
Rotational constants (GHz): 0.436, 0.158, 0.124

## C[P@@](CF)C[C@H]1OCCC[C@@H]1OC[C@H]1CCCOC1, C14H26FO3P

45
C14H26FO3P
C 0.87 -3.01 -1.49
P 1.34 -1.32 -2.05
C 1.81 -1.84 -3.76
F 2.19 -0.73 -4.51
C -0.31 -0.59 -2.46
C -0.82 0.39 -1.39
O -1.97 1.09 -1.84
C -3.15 0.30 -1.89
C -3.48 -0.30 -0.54
C -2.31 -1.13 -0.04
C -1.05 -0.27 -0.04
O -1.15 0.77 0.92
C -0.85 0.38 2.25
C 0.46 0.98 2.72
C 1.66 0.50 1.90
C 2.93 1.21 2.35
C 2.71 2.71 2.35
O 1.62 3.08 3.17
C 0.41 2.50 2.70
H 1.76 -3.61 -1.36
H 0.36 -2.95 -0.53
H 0.20 -3.51 -2.20
H 0.97 -2.31 -4.28
H 2.65 -2.53 -3.72
H -0.17 -0.01 -3.38
H -1.02 -1.38 -2.67
H -0.06 1.16 -1.25
H -3.05 -0.49 -2.64
H -3.93 0.98 -2.23
H -4.38 -0.91 -0.62
H -3.68 0.51 0.17
H -2.49 -1.52 0.96
H -2.16 -1.99 -0.70
H -0.17 -0.89 0.20
H -1.67 0.74 2.88
H -0.82 -0.71 2.33
H 0.60 0.67 3.77
H 1.77 -0.58 1.99
H 1.47 0.72 0.85
H 3.76 0.96 1.69
H 3.20 0.90 3.36
H 2.53 3.06 1.32
H 3.57 3.24 2.74
H 0.21 2.84 1.67
H -0.38 2.88 3.34

Harmonic vibrations (cm^-1): 15, 26, 39, 51, 58, 76, 87, 116, 134, 161, 170, 182, 204, 226, 244, 249, 267, 280, 298, 341, 365, 381, 388, 424, 441, 463, 484, 512, 526, 554, 648, 693, 701, 717, 761, 800, 813, 841, 864, 870, 877, 887, 892, 898, 908, 916, 935, 945, 967, 995, 1011, 1021, 1034, 1055, 1058, 1065, 1076, 1085, 1115, 1140, 1143, 1161, 1170, 1189, 1193, 1212, 1230, 1239, 1245, 1249, 1258, 1293, 1310, 1313, 1319, 1323, 1333, 1341, 1347, 1351, 1360, 1366, 1383, 1389, 1396, 1398, 1399, 1411, 1419, 1423, 1431, 1460, 1474, 1476, 1481, 1484, 1486, 1492, 1494, 1502, 1505, 1514, 1516, 2978, 2992, 2998, 3004, 3007, 3019, 3022, 3025, 3029, 3029, 3036, 3036, 3051, 3056, 3067, 3072, 3078, 3088, 3094, 3094, 3096, 3103, 3107, 3110, 3112, 3129
Zero-point energy: 1036.3 kJ/mol
Entropy at 298.15 K (vibrations below 60 cm^-1 counted as 60): 617.2 J/(mol K)
Rotational constants (GHz): 0.388, 0.215, 0.164

## CSc1nc(Br)c[nH]1, C4H5BrN2S

13
C4H5BrN2S
C 1.59 -0.79 -1.84
S 0.08 -1.54 -1.23
C -0.32 -0.36 -0.02
N 0.37 0.73 0.27
C -0.35 1.32 1.28
Br 0.23 2.91 2.06
C -1.46 0.61 1.60
N -1.44 -0.47 0.75
H 2.32 -0.71 -1.04
H 1.95 -1.45 -2.63
H 1.38 0.20 -2.25
H -2.24 0.77 2.33
H -2.11 -1.21 0.70

Harmonic vibrations (cm^-1): 42, 123, 135, 168, 263, 277, 328, 393, 491, 538, 632, 703, 734, 740, 957, 981, 989, 1011, 1100, 1190, 1225, 1328, 1361, 1442, 1464, 1483, 1505, 1560, 3067, 3168, 3173, 3298, 3669
Zero-point energy: 236.5 kJ/mol
Entropy at 298.15 K (vibrations below 60 cm^-1 counted as 60): 391.4 J/(mol K)
Rotational constants (GHz): 3.193, 0.530, 0.456

## C=Cc1ccc(CN)[nH]1, C7H10N2

19
C7H10N2
C 1.07 -2.94 0.74
C 0.56 -2.49 -0.42
C 0.16 -1.14 -0.71
C -0.36 -0.61 -1.88
C -0.61 0.77 -1.66
C -0.23 1.05 -0.36
C -0.22 2.32 0.42
N -0.54 2.04 1.82
N 0.23 -0.11 0.19
H 1.34 -3.98 0.86
H 1.23 -2.29 1.59
H 0.42 -3.19 -1.24
H -0.53 -1.17 -2.78
H -1.01 1.48 -2.36
H 0.78 2.75 0.40
H -0.89 3.03 -0.07
H -0.40 2.87 2.38
H -1.51 1.78 1.91
H 0.49 -0.17 1.16

Harmonic vibrations (cm^-1): 68, 103, 130, 175, 244, 285, 327, 441, 495, 557, 591, 606, 650, 719, 737, 786, 849, 868, 885, 975, 995, 1010, 1011, 1049, 1062, 1071, 1172, 1204, 1261, 1302, 1310, 1322, 1415, 1440, 1464, 1477, 1516, 1540, 1613, 1658, 1686, 3015, 3055, 3150, 3173, 3241, 3244, 3255, 3503, 3594, 3658
Zero-point energy: 424.4 kJ/mol
Entropy at 298.15 K (vibrations below 60 cm^-1 counted as 60): 386.7 J/(mol K)
Rotational constants (GHz): 2.967, 1.128, 0.838